Calculated positions (Å), relaxed molecules. Atoms in the order of the SMILES, hydrogens last

**C=C[C@H](O/C=C\c1ccncc1)C1CC1**

{"atoms": ["C", "C", "C", "O", "C", "C", "C", "C", "C", "N", "C", "C", "C", "C", "C", "H", "H", "H", "H", "H", "H", "H", "H", "H", "H", "H", "H", "H", "H", "H"],
 "positions": [[3.28, -1.94, 1.574], [2.653, -0.863, 1.107], [1.296, -0.431, 1.571], [0.39, -0.35, 0.459], [0.052, -1.538, -0.09], [-0.852, -1.672, -1.071], [-1.638, -0.637, -1.733], [-2.556, -1.014, -2.718], [-3.318, -0.05, -3.361], [-3.235, 1.259, -3.1], [-2.357, 1.617, -2.16], [-1.55, 0.733, -1.459], [1.341, 0.934, 2.207], [1.297, 2.167, 1.352], [0.127, 1.814, 2.232], [4.269, -2.21, 1.236], [2.819, -2.576, 2.319], [3.116, -0.227, 0.361], [0.903, -1.159, 2.287], [0.567, -2.405, 0.307], [-1.016, -2.687, -1.409], [-2.677, -2.056, -2.98], [-4.031, -0.338, -4.122], [-2.294, 2.679, -1.953], [-0.864, 1.106, -0.716], [1.988, 0.968, 3.072], [1.918, 3.001, 1.638], [1.171, 2.028, 0.288], [-0.038, 2.409, 3.117], [-0.762, 1.446, 1.746]]}

Double bonds: C1=C2, C5=C6
Aromatic bonds: C7:C8, C7:C12, C8:C9, C9:N10, N10:C11, C11:C12

C3 [C@H]: H19, O4, C13 anticlockwise seen from C2
C5=C6 Z: O4 and C7 on the same side

**C[Si](C)(C)O/C=C\Br**

{"atoms": ["C", "Si", "C", "C", "O", "C", "C", "Br", "H", "H", "H", "H", "H", "H", "H", "H", "H", "H", "H"],
 "positions": [[1.181, 1.835, 0.818], [0.34, 0.216, 0.518], [1.541, -1.204, 0.51], [-1.026, -0.099, 1.74], [-0.324, 0.372, -1.005], [-1.034, -0.583, -1.63], [-1.549, -0.44, -2.849], [-1.341, 1.13, -3.849], [0.465, 2.655, 0.776], [1.948, 2.019, 0.066], [1.658, 1.851, 1.799], [2.331, -1.043, -0.224], [2.008, -1.319, 1.49], [1.048, -2.147, 0.269], [-1.748, 0.717, 1.734], [-0.628, -0.19, 2.751], [-1.562, -1.022, 1.513], [-1.193, -1.522, -1.107], [-2.113, -1.224, -3.323]]}

Double bond: C6=C7

C6=C7 Z: O5 and Br8 on the same side